## Geometry, calculated (isolated molecules, Å, at the energy minimum)

### CC/C=C(\Nc1ccccc1)[C@H]1CSCN(C#N)[C@@H]1CC#N, C17H20N4S

Rotational constants (GHz): 0.371, 0.192, 0.153

42
CC/C=C(\Nc1ccccc1)[C@H]1CSCN(C#N)[C@@H]1CC#N
C -0.664 -3.902 -0.065
C -0.079 -2.782 0.795
C -0.870 -1.522 0.654
C -0.421 -0.359 0.170
N 0.923 -0.171 -0.287
C 2.002 -0.142 0.606
C 1.838 0.019 1.982
C 2.951 0.092 2.815
C 4.236 -0.007 2.299
C 4.400 -0.180 0.927
C 3.299 -0.244 0.088
C -1.320 0.844 0.021
C -0.784 2.009 0.862
S -1.846 3.473 0.827
C -1.891 3.628 -0.970
N -2.345 2.413 -1.637
C -3.656 2.141 -1.499
N -4.787 1.880 -1.447
C -1.448 1.256 -1.457
C -1.957 0.124 -2.360
C -0.897 -0.816 -2.714
N -0.029 -1.526 -2.996
H -0.617 -3.639 -1.121
H -0.112 -4.828 0.081
H -1.707 -4.087 0.194
H -0.088 -3.088 1.844
H 0.961 -2.605 0.527
H -1.915 -1.571 0.950
H 1.127 -0.686 -1.133
H 0.845 0.068 2.406
H 2.804 0.217 3.879
H 5.095 0.045 2.951
H 5.391 -0.266 0.505
H 3.432 -0.373 -0.979
H -2.319 0.582 0.379
H 0.224 2.274 0.538
H -0.733 1.715 1.909
H -0.895 3.849 -1.352
H -2.562 4.446 -1.217
H -0.470 1.586 -1.815
H -2.346 0.554 -3.283
H -2.770 -0.420 -1.878

### CC/C=C(\OC(=O)c1nsnc1O)[P@](C)CBr, C9H12BrN2O3PS

Rotational constants (GHz): 0.348, 0.257, 0.181

29
CC/C=C(\OC(=O)c1nsnc1O)[P@](C)CBr
C -1.359 -3.249 -1.895
C -0.348 -2.259 -1.325
C -0.650 -1.914 0.096
C -0.645 -0.693 0.633
O -0.394 0.432 -0.184
C 0.879 0.671 -0.493
O 1.815 -0.039 -0.183
C 1.077 1.902 -1.268
N 0.104 2.703 -1.670
S 0.817 3.922 -2.459
N 2.378 3.480 -2.318
C 2.386 2.351 -1.643
O 3.519 1.722 -1.356
P -1.033 -0.409 2.381
C -2.210 0.985 2.262
C 0.492 0.422 2.989
Br 0.910 2.235 2.376
H -1.384 -4.163 -1.303
H -2.361 -2.822 -1.896
H -1.103 -3.517 -2.918
H 0.655 -2.692 -1.364
H -0.323 -1.354 -1.932
H -0.894 -2.728 0.770
H 3.268 0.925 -0.853
H -3.156 0.604 1.881
H -1.845 1.778 1.613
H -2.379 1.387 3.261
H 0.429 0.507 4.071
H 1.353 -0.187 2.727

### CC/C=C(\OC)N1CCCN[C@H]2SC[C@H](N)C[C@@H]2C1, C14H27N3OS

Rotational constants (GHz): 0.506, 0.205, 0.185

46
CC/C=C(\OC)N1CCCN[C@H]2SC[C@H](N)C[C@@H]2C1
C -3.793 -0.780 -2.196
C -3.201 -1.746 -1.171
C -1.939 -1.215 -0.565
C -0.738 -1.802 -0.686
O -0.588 -2.914 -1.486
C -0.532 -4.119 -0.733
N 0.431 -1.438 -0.044
C 1.705 -1.713 -0.699
C 1.892 -1.090 -2.080
C 2.127 0.412 -2.077
N 1.070 1.125 -1.376
C 1.332 1.503 -0.001
S 1.444 3.327 -0.003
C 1.424 3.698 1.759
C 0.248 3.044 2.462
N 0.296 3.423 3.874
C 0.361 1.533 2.363
C 0.266 0.963 0.947
C 0.379 -0.570 1.106
H -3.092 -0.618 -3.014
H -4.002 0.188 -1.741
H -4.724 -1.165 -2.611
H -2.999 -2.704 -1.648
H -3.942 -1.927 -0.388
H -2.000 -0.280 -0.026
H -0.308 -4.918 -1.434
H 0.246 -4.071 0.031
H -1.492 -4.309 -0.251
H 1.830 -2.793 -0.799
H 2.489 -1.370 -0.021
H 1.011 -1.319 -2.681
H 2.745 -1.579 -2.558
H 3.106 0.637 -1.634
H 2.161 0.765 -3.109
H 0.722 1.910 -1.906
H 2.309 1.109 0.301
H 2.353 3.378 2.233
H 1.368 4.786 1.828
H -0.672 3.366 1.960
H -0.447 2.962 4.386
H 0.148 4.418 3.977
H -0.426 1.076 2.971
H 1.313 1.241 2.820
H -0.700 1.230 0.513
H -0.468 -0.895 1.717
H 1.286 -0.761 1.689

### CC/C=C/c1c(P(C)C)nnc2c1cc(OC(F)(F)F)n2C#N, C14H14F3N4OP

Rotational constants (GHz): 0.325, 0.152, 0.107

37
CC/C=C/c1c(P(C)C)nnc2c1cc(OC(F)(F)F)n2C#N
C 0.589 4.305 -0.614
C 1.319 3.108 -1.220
C 0.657 1.819 -0.856
C 1.251 0.826 -0.184
C 0.592 -0.427 0.192
C 1.288 -1.662 0.199
P 3.069 -1.696 -0.268
C 2.876 -1.549 -2.093
C 3.422 -3.483 -0.136
N 0.745 -2.836 0.553
N -0.534 -2.915 0.933
C -1.199 -1.787 0.926
C -0.738 -0.503 0.584
C -1.820 0.426 0.789
C -2.868 -0.318 1.222
O -4.142 -0.036 1.580
C -4.546 1.266 1.514
F -3.823 2.045 2.307
F -4.456 1.745 0.280
F -5.798 1.296 1.899
N -2.539 -1.664 1.313
C -3.356 -2.649 1.719
N -4.078 -3.483 2.071
H -0.450 4.333 -0.945
H 1.059 5.240 -0.911
H 0.594 4.249 0.474
H 2.358 3.089 -0.886
H 1.332 3.210 -2.307
H -0.375 1.700 -1.175
H 2.299 0.916 0.086
H 2.196 -2.306 -2.485
H 2.501 -0.560 -2.350
H 3.855 -1.672 -2.556
H 3.411 -3.783 0.910
H 4.422 -3.650 -0.536
H 2.696 -4.085 -0.677
H -1.811 1.490 0.649